Conformers (calculated, gas phase, atoms numbered as in the SMILES, hydrogens last, ±0.004 eV):

Cc1cc(B(O)O)cc(C(=O)O)c1

conformer: shape | ΔE (eV)
1: C3-C4-B5-O6 180°; C4-B5-O6-H18 180°; C4-B5-O7-H19 -180°; C8-C9-C10-O11 -179°; C9-C10-O12-H21 180° | 0.000
2: C3-C4-B5-O6 180°; C4-B5-O6-H18 -180°; C4-B5-O7-H19 -180°; C8-C9-C10-O11 0°; C9-C10-O12-H21 180° | 0.010
3: C3-C4-B5-O6 -180°; C4-B5-O6-H18 -179°; C4-B5-O7-H19 -180°; C8-C9-C10-O11 22°; C9-C10-O12-H21 7° | 0.264

Cc1cc(B(O)O)cc([C@@](C)(CNO)Sc2nnc(C)o2)c1

1: C3-C4-B5-O6 43°; C4-B5-O6-H27 7°; C4-B5-O7-H28 7°; C8-C9-C10-C11 24°; C9-C10-C12-N13 -66°; hydrogen bond O7-H···N18 2.10 Å | 0.000
2: C3-C4-B5-O6 2°; C4-B5-O6-H27 1°; C4-B5-O7-H28 -180°; C8-C9-C10-C11 -10°; C9-C10-C12-N13 69° | 0.034
3: C3-C4-B5-O6 3°; C4-B5-O6-H27 -180°; C4-B5-O7-H28 -179°; C8-C9-C10-C11 -171°; C9-C10-C12-N13 -84° | 0.089
4: C3-C4-B5-O6 -2°; C4-B5-O6-H27 180°; C4-B5-O7-H28 180°; C8-C9-C10-C11 -3°; C9-C10-C12-N13 -60° | 0.108
5: C3-C4-B5-O6 -151°; C4-B5-O6-H27 5°; C4-B5-O7-H28 5°; C8-C9-C10-C11 179°; C9-C10-C12-N13 -63° | 0.151

Cc1cc(Br)c(NN)nn1

1: C4-C6-N7-N8 167°; C6-N7-N8-H16 83° | 0.000
2: C4-C6-N7-N8 -60°; C6-N7-N8-H16 88° | 0.189
3: C4-C6-N7-N8 61°; C6-N7-N8-H16 -149° | 0.216

Cc1cc(Br)cc(N(C)P(C)C)c1

1: C6-C7-N8-C9 -8°; C7-N8-P10-C11 -122° | 0.000
2: C6-C7-N8-C9 170°; C7-N8-P10-C11 135° | 0.010
3: C6-C7-N8-C9 48°; C7-N8-P10-C11 -57° | 0.083
4: C6-C7-N8-C9 161°; C7-N8-P10-C11 74° | 0.100
5: C6-C7-N8-C9 180°; C7-N8-P10-C11 -54° | 0.111

Cc1cc(Br)cc2ccc(/C=N/O)cc12

1: C9-C10-C11-N12 0°; C11-N12-O13-H24 180° | 0.000
2: C9-C10-C11-N12 179°; C11-N12-O13-H24 180° | 0.039

Cc1cc(C#Cc2cccc3c2C[C@@H]3N(N)C(F)F)nnc1Cl

1: C13-C14-N15-N16 74°; C14-N15-N16-H34 -91°; C14-N15-C17-F18 79° | 0.000
2: C13-C14-N15-N16 74°; C14-N15-N16-H34 87°; C14-N15-C17-F18 175° | 0.007
3: C13-C14-N15-N16 73°; C14-N15-N16-H34 88°; C14-N15-C17-F18 -68° | 0.011
4: C13-C14-N15-N16 68°; C14-N15-N16-H34 -78°; C14-N15-C17-F18 65° | 0.037